# Electron affinities of radicals (calculated, gas phase, 298.15 K, ±2 kJ/mol)

radical	anion	electron affinity (kJ/mol)
[CH2]C(=O)OCCCCl	[CH2-]C(=O)OCCCCl	189
[CH2]C(=O)ON=CB(O)O	[CH2-]C(=O)ON=CB(O)O	221
[C]#Cc1nc(SC)cs1	[C-]#Cc1nc(SC)cs1	339
CC(=O)ON=CB([O])O	CC(=O)ON=CB([O-])O	362